Geometry, computed (isolated molecules, Å, at the energy minimum)

**N#CCN[C@H](CCl)C(=O)O, C5H7ClN2O2**

Rotational constants (GHz): 1.522, 0.759, 0.607

17
C5H7ClN2O2
H -2.63 1.04 -0.90
O 0.74 -1.90 -1.52
N -2.87 -0.72 1.73
O 2.23 -1.58 0.12
C 1.11 -1.29 -0.56
C 1.26 1.01 0.44
C -1.87 0.83 -0.15
H 2.01 0.70 1.16
Cl 2.11 1.64 -0.99
C -2.47 -0.02 0.90
N -0.72 0.24 -0.80
H 0.68 1.83 0.86
H -0.02 -0.55 1.04
H -0.97 -0.54 -1.39
H -1.60 1.78 0.30
H 2.65 -2.33 -0.33
C 0.35 -0.15 0.09

**N#CCN[C@H](CN)C(=O)O, C5H9N3O2**

Rotational constants (GHz): 1.458, 1.057, 0.779

19
C5H9N3O2
H 1.56 -0.19 1.61
H -0.65 -2.09 1.65
N -3.09 -0.13 -1.52
H -0.36 -0.87 -0.63
C 0.91 -0.88 1.09
C -1.36 1.61 -0.54
C 0.28 -0.15 -0.10
H 0.23 -1.54 2.90
H 2.66 -0.44 -2.19
C -2.35 0.66 -1.11
H -0.96 0.67 1.23
H 1.51 -1.71 0.71
N -0.15 -1.28 2.01
N -0.45 0.99 0.40
O 1.56 1.40 -1.46
C 1.34 0.28 -1.09
O 2.02 -0.79 -1.55
H -0.79 2.04 -1.36
H -1.90 2.41 -0.05

**N#CCN[C@H](Oc1ccccc1)C(=O)O, C10H10N2O3**

Rotational constants (GHz): 0.778, 0.487, 0.343

25
C10H10N2O3
C -2.35 1.74 1.50
C -1.15 1.70 2.34
O 0.52 0.00 0.84
C 0.22 -0.94 -0.12
C -1.04 -1.01 -0.71
H -0.41 1.45 -0.31
C -0.32 -2.94 -1.97
C 1.70 1.85 -0.04
C 0.35 1.38 0.47
C 1.21 -1.87 -0.44
H -1.30 2.35 3.20
H 2.75 1.81 -1.58
H 2.17 -1.79 0.04
N -3.28 1.73 0.81
C -1.30 -2.01 -1.64
H -1.03 0.67 2.70
C 0.93 -2.87 -1.36
O 1.85 1.56 -1.34
H -1.81 -0.30 -0.44
H -2.28 -2.06 -2.09
N 0.00 2.18 1.59
O 2.55 2.36 0.64
H 0.81 2.31 2.19
H -0.53 -3.72 -2.69
H 1.69 -3.60 -1.61

**N#CN[C@H](C(=O)O)c1ccc(F)cc1, C9H7FN2O2**

Rotational constants (GHz): 0.981, 0.481, 0.386

21
C9H7FN2O2
H -1.15 2.99 -0.87
C 0.10 0.01 0.21
H 1.23 -0.25 2.01
C -1.21 -2.01 -0.33
C 0.19 -1.44 -0.19
F -0.09 3.97 1.27
H -2.65 -2.61 0.70
C 0.70 0.45 1.38
N 3.09 -0.62 -1.81
C -0.57 0.93 -0.60
C 0.64 1.79 1.75
H 0.22 -1.69 -2.26
N 0.85 -1.68 -1.47
H -1.04 0.59 -1.52
H 0.71 -2.00 0.59
C 2.04 -1.09 -1.67
C -0.03 2.67 0.92
O -1.74 -2.30 0.86
C -0.64 2.27 -0.25
H 1.11 2.16 2.65
O -1.78 -2.15 -1.38

**N#CN[C@H](C(=O)O)c1ccco1, C7H6N2O3**

Rotational constants (GHz): 1.104, 0.939, 0.612

18
C7H6N2O3
O 0.06 -0.46 2.73
H 0.07 -1.19 3.36
C 0.90 0.26 0.64
H -2.33 -1.61 -1.80
N 2.09 -0.01 -0.17
C -1.91 -0.75 -1.31
C -0.38 0.23 -0.11
H 2.34 -0.99 -0.20
C 0.89 -0.80 1.74
O 1.53 -1.81 1.70
C -2.30 0.54 -1.20
H -3.18 0.98 -1.64
C -1.29 1.19 -0.42
N 2.31 1.27 -2.31
H 1.00 1.24 1.11
C 2.20 0.65 -1.34
H -1.25 2.23 -0.13
O -0.74 -0.96 -0.65

**N#CN[C@H](CN)C(=O)O, C4H7N3O2**

Rotational constants (GHz): 2.400, 1.201, 0.840

16
C4H7N3O2
C 1.02 -0.04 -0.25
H 1.28 1.86 -0.97
O -0.24 1.36 1.93
H 0.45 1.64 1.28
H 2.50 1.37 -0.02
N -1.01 -1.42 -0.24
H -1.74 -1.67 0.42
C -0.87 0.30 1.44
H 1.52 -0.65 0.51
H 1.22 -0.49 -1.22
C -1.19 -1.78 -1.51
C -0.49 -0.08 0.00
N -1.27 -2.07 -2.63
N 1.49 1.34 -0.13
O -1.70 -0.32 2.05
H -0.97 0.66 -0.65